# Computed conformers (gas phase, atoms numbered as in the SMILES, hydrogens last, machine-learned potential, ±0.1 kcal/mol)

## Cl[C@H](Br)Cn1cnnn1

conformer: shape | relative energy (kcal/mol)
1: Cl1-C2-C4-N5 -63°; C2-C4-N5-C6 101° | 0.00
2: Cl1-C2-C4-N5 67°; C2-C4-N5-C6 -74° | 1.67
3: Cl1-C2-C4-N5 -61°; C2-C4-N5-C6 -72° | 2.08
4: Cl1-C2-C4-N5 -176°; C2-C4-N5-C6 71° | 2.20

## Cl[C@H](Cc1cnccn1)Cc1nnno1

1: Cl1-C2-C3-C4 -68°; C2-C3-C4-C5 100°; Cl1-C2-C10-C11 -177°; C2-C10-C11-N12 20° | 0.00
2: Cl1-C2-C3-C4 177°; C2-C3-C4-C5 121°; Cl1-C2-C10-C11 61°; C2-C10-C11-N12 67° | 0.29
3: Cl1-C2-C3-C4 175°; C2-C3-C4-C5 135°; Cl1-C2-C10-C11 -165°; C2-C10-C11-N12 -111° | 0.79
4: Cl1-C2-C3-C4 65°; C2-C3-C4-C5 -119°; Cl1-C2-C10-C11 -174°; C2-C10-C11-N12 -107° | 0.98
5: Cl1-C2-C3-C4 -65°; C2-C3-C4-C5 97°; Cl1-C2-C10-C11 -64°; C2-C10-C11-N12 -54° | 1.12